**Vibrations (computed, isolated molecules, harmonic)**

NCN1CCC[C@@H](F)[C@@H]1Br, C6H12BrFN2

Vibrational wavenumbers, cm⁻¹: 66, 112, 143, 153, 179, 215, 249, 274, 285, 378, 418, 456, 505, 552, 628, 721, 778, 820, 862, 894, 924, 984, 999, 1024, 1067, 1104, 1117, 1136, 1157, 1185, 1210, 1238, 1250, 1309, 1322, 1360, 1366, 1379, 1393, 1402, 1407, 1432, 1475, 1482, 1496, 1510, 1530, 1657, 2975, 2996, 3043, 3057, 3060, 3090, 3104, 3113, 3116, 3188, 3535, 3631
Zero-point energy: 494 kJ/mol
Entropy at 298.15 K (vibrations below 60 cm^-1 counted as 60): 423.4 J/(mol K)
Rotational constants (GHz): 1.004, 0.835, 0.630

NCN1CCC[C@@H](F)[C@H]1Br, C6H12BrFN2

Vibrational wavenumbers, cm⁻¹: 83, 110, 134, 159, 181, 243, 255, 299, 346, 371, 406, 439, 466, 544, 622, 673, 796, 836, 884, 920, 923, 988, 995, 1068, 1087, 1097, 1113, 1162, 1183, 1191, 1206, 1234, 1246, 1302, 1310, 1342, 1353, 1378, 1384, 1396, 1419, 1439, 1456, 1491, 1502, 1517, 1523, 1655, 2983, 2996, 3038, 3040, 3047, 3062, 3100, 3117, 3131, 3139, 3521, 3615
Zero-point energy: 494 kJ/mol
Entropy at 298.15 K (vibrations below 60 cm^-1 counted as 60): 420.0 J/(mol K)
Rotational constants (GHz): 1.102, 0.804, 0.578

C=C[C@@H]1CO[C@@H](N)C1, C6H11NO

Vibrational wavenumbers, cm⁻¹: 59, 90, 116, 264, 285, 320, 398, 443, 474, 597, 670, 737, 833, 889, 899, 910, 938, 960, 992, 1020, 1047, 1075, 1097, 1137, 1154, 1205, 1251, 1278, 1299, 1309, 1325, 1346, 1356, 1398, 1450, 1469, 1495, 1530, 1669, 1696, 3003, 3041, 3059, 3091, 3098, 3134, 3139, 3148, 3239, 3503, 3590
Zero-point energy: 440 kJ/mol
Entropy at 298.15 K (vibrations below 60 cm^-1 counted as 60): 373.9 J/(mol K)
Rotational constants (GHz): 4.416, 1.279, 1.139